**Calculated reaction thermochemistry (isolated molecules, 298.15 K, ±3 kJ/mol)**

reaction	type	heat of reaction (kJ/mol)
CSCC(=O)OCCc1ccccc1 + methane, C → CCSC + O=COCCc1ccccc1	exchange of groups with methane	40
CSCC(=O)OCOC(C)=O + chlorine, ClCl → CSCC(=O)OCOC(=O)CCl + hydrogen chloride, Cl	chlorination of a saturated carbon	-95
CSCC(=O)OCS + chlorine, ClCl → O=C(CSCCl)OCS + hydrogen chloride, Cl	chlorination of a saturated carbon	-113
CSCC(=O)OC[N+](=O)[O-] + methane, C → CC(=O)OC[N+](=O)[O-] + dimethyl sulfide, CSC	exchange of groups with methane	5
CSCOC(=O)CC#N + water, O → CSCOC(=O)CC(N)=O	addition of water to the C≡N bond	-90
CSCOC(=O)CC(=O)OO + methane, C → CCC(=O)OCSC + performic acid, O=COO	exchange of groups with methane	28